**Bond dissociation enthalpy by substituent (calculated, isolated molecules, 298.15 K, ±0.5 kcal/mol)**

| substituent | molecule | product | bond dissociation enthalpy (kcal/mol) |
| --- | --- | --- | --- |
| acetyl | CC(=O)C1=CC1P(C)C | CC(=O)C1=[C]C1P(C)C + [H] | 107.6 |
| isopropyl | CC(C)C1=CC1P(C)C | CC(C)C1=[C]C1P(C)C + [H] | 106.9 |
| H | CP(C)C1C=C1 | CP(C)C1[C]=C1 + [H] | 107.4 |
| cyano | CP(C)C1C=C1C#N | CP(C)C1[C]=C1C#N + [H] | 108.3 |
| acetoxy | CC(=O)OC1=CC1P(C)C | CC(=O)OC1=[C]C1P(C)C + [H] | 110.3 |
| dimethylphosphino | CP(C)C1=CC1P(C)C | CP(C)C1=[C]C1P(C)C + [H] | 106.5 |

| substituent | molecule | product | bond dissociation enthalpy (kcal/mol) |
| --- | --- | --- | --- |
| aminomethyl | NCc1cocc1-c1ccccc1 | NCc1co[c]c1-c1ccccc1 + [H] | 119.7 |
| trifluoromethyl | FC(F)(F)c1cocc1-c1ccccc1 | FC(F)(F)c1co[c]c1-c1ccccc1 + [H] | 120.8 |
| methylthio | CSc1cocc1-c1ccccc1 | CSc1co[c]c1-c1ccccc1 + [H] | 119.3 |
| chloro | Clc1cocc1-c1ccccc1 | Clc1co[c]c1-c1ccccc1 + [H] | 120.0 |
| benzyl | c1ccc(Cc2cocc2-c2ccccc2)cc1 | [c]1occ(Cc2ccccc2)c1-c1ccccc1 + [H] | 119.7 |
| cyano | N#Cc1cocc1-c1ccccc1 | N#Cc1co[c]c1-c1ccccc1 + [H] | 120.8 |
| acetyl | CC(=O)c1cocc1-c1ccccc1 | CC(=O)c1co[c]c1-c1ccccc1 + [H] | 120.5 |
| methoxycarbonyl | COC(=O)c1cocc1-c1ccccc1 | COC(=O)c1co[c]c1-c1ccccc1 + [H] | 120.7 |
| tert-butyl | CC(C)(C)c1cocc1-c1ccccc1 | CC(C)(C)c1co[c]c1-c1ccccc1 + [H] | 119.7 |
| methyl | Cc1cocc1-c1ccccc1 | Cc1co[c]c1-c1ccccc1 + [H] | 119.5 |
| carboxy | O=C(O)c1cocc1-c1ccccc1 | O=C(O)c1co[c]c1-c1ccccc1 + [H] | 120.8 |
| formyl | O=Cc1cocc1-c1ccccc1 | O=Cc1co[c]c1-c1ccccc1 + [H] | 120.4 |
| amino | Nc1cocc1-c1ccccc1 | Nc1co[c]c1-c1ccccc1 + [H] | 119.5 |
| carbamoyl | NC(=O)c1cocc1-c1ccccc1 | NC(=O)c1co[c]c1-c1ccccc1 + [H] | 120.2 |
| bromo | Brc1cocc1-c1ccccc1 | Brc1co[c]c1-c1ccccc1 + [H] | 120.0 |
| ethynyl | C#Cc1cocc1-c1ccccc1 | C#Cc1co[c]c1-c1ccccc1 + [H] | 120.1 |
| dimethylamino | CN(C)c1cocc1-c1ccccc1 | CN(C)c1co[c]c1-c1ccccc1 + [H] | 119.2 |
| methoxy | COc1cocc1-c1ccccc1 | COc1co[c]c1-c1ccccc1 + [H] | 119.2 |
| fluoro | Fc1cocc1-c1ccccc1 | Fc1co[c]c1-c1ccccc1 + [H] | 119.6 |
| methylsulfonyl | CS(=O)(=O)c1cocc1-c1ccccc1 | CS(=O)(=O)c1co[c]c1-c1ccccc1 + [H] | 120.6 |
| acetamido | CC(=O)Nc1cocc1-c1ccccc1 | CC(=O)Nc1co[c]c1-c1ccccc1 + [H] | 119.9 |
| mercapto | Sc1cocc1-c1ccccc1 | Sc1co[c]c1-c1ccccc1 + [H] | 119.7 |
| nitro | O=[N+]([O-])c1cocc1-c1ccccc1 | O=[N+]([O-])c1co[c]c1-c1ccccc1 + [H] | 121.0 |
| vinyl | C=Cc1cocc1-c1ccccc1 | C=Cc1co[c]c1-c1ccccc1 + [H] | 119.9 |
| hydroxymethyl | OCc1cocc1-c1ccccc1 | OCc1co[c]c1-c1ccccc1 + [H] | 119.8 |
| acetoxy | CC(=O)Oc1cocc1-c1ccccc1 | CC(=O)Oc1co[c]c1-c1ccccc1 + [H] | 119.8 |
| isopropyl | CC(C)c1cocc1-c1ccccc1 | CC(C)c1co[c]c1-c1ccccc1 + [H] | 118.7 |
| cyclopropyl | c1ccc(-c2cocc2C2CC2)cc1 | [c]1occ(C2CC2)c1-c1ccccc1 + [H] | 119.5 |
| H | c1ccc(-c2ccoc2)cc1 | [c]1occc1-c1ccccc1 + [H] | 119.6 |
| phenyl | c1ccc(-c2cocc2-c2ccccc2)cc1 | [c]1occ(-c2ccccc2)c1-c1ccccc1 + [H] | 119.8 |
| ethyl | CCc1cocc1-c1ccccc1 | CCc1co[c]c1-c1ccccc1 + [H] | 119.6 |
| hydroxy | Oc1cocc1-c1ccccc1 | Oc1co[c]c1-c1ccccc1 + [H] | 119.5 |

| substituent | molecule | product | bond dissociation enthalpy (kcal/mol) |
| --- | --- | --- | --- |
| hydroxy | O=C(OCO)C(O)[N+](=O)[O-] | [O]C(C(=O)OCO)[N+](=O)[O-] + [H] | 111.1 |
| carbamoyl | NC(=O)COC(=O)C(O)[N+](=O)[O-] | NC(=O)COC(=O)C([O])[N+](=O)[O-] + [H] | 112.8 |
| bromo | O=C(OCBr)C(O)[N+](=O)[O-] | [O]C(C(=O)OCBr)[N+](=O)[O-] + [H] | 111.5 |
| methoxycarbonyl | COC(=O)COC(=O)C(O)[N+](=O)[O-] | COC(=O)COC(=O)C([O])[N+](=O)[O-] + [H] | 112.2 |
| mercapto | O=C(OCS)C(O)[N+](=O)[O-] | [O]C(C(=O)OCS)[N+](=O)[O-] + [H] | 111.3 |
| acetyl | CC(=O)COC(=O)C(O)[N+](=O)[O-] | CC(=O)COC(=O)C([O])[N+](=O)[O-] + [H] | 111.2 |
| H | COC(=O)C(O)[N+](=O)[O-] | COC(=O)C([O])[N+](=O)[O-] + [H] | 111.1 |
| trifluoromethyl | O=C(OCC(F)(F)F)C(O)[N+](=O)[O-] | [O]C(C(=O)OCC(F)(F)F)[N+](=O)[O-] + [H] | 111.7 |
| aminomethyl | NCCOC(=O)C(O)[N+](=O)[O-] | NCCOC(=O)C([O])[N+](=O)[O-] + [H] | 111.1 |
| chloro | O=C(OCCl)C(O)[N+](=O)[O-] | [O]C(C(=O)OCCl)[N+](=O)[O-] + [H] | 111.4 |
| methylthio | CSCOC(=O)C(O)[N+](=O)[O-] | CSCOC(=O)C([O])[N+](=O)[O-] + [H] | 112.4 |
| methyl | CCOC(=O)C(O)[N+](=O)[O-] | CCOC(=O)C([O])[N+](=O)[O-] + [H] | 111.0 |
| acetamido | CC(=O)NCOC(=O)C(O)[N+](=O)[O-] | CC(=O)NCOC(=O)C([O])[N+](=O)[O-] + [H] | 110.8 |
| cyclopropyl | O=C(OCC1CC1)C(O)[N+](=O)[O-] | [O]C(C(=O)OCC1CC1)[N+](=O)[O-] + [H] | 111.1 |
| tert-butyl | CC(C)(C)COC(=O)C(O)[N+](=O)[O-] | CC(C)(C)COC(=O)C([O])[N+](=O)[O-] + [H] | 111.4 |
| acetoxy | CC(=O)OCOC(=O)C(O)[N+](=O)[O-] | CC(=O)OCOC(=O)C([O])[N+](=O)[O-] + [H] | 111.6 |
| dimethylamino | CN(C)COC(=O)C(O)[N+](=O)[O-] | CN(C)COC(=O)C([O])[N+](=O)[O-] + [H] | 110.1 |
| benzyl | O=C(OCCc1ccccc1)C(O)[N+](=O)[O-] | [O]C(C(=O)OCCc1ccccc1)[N+](=O)[O-] + [H] | 112.4 |
| methoxy | COCOC(=O)C(O)[N+](=O)[O-] | COCOC(=O)C([O])[N+](=O)[O-] + [H] | 111.8 |
| formyl | O=CCOC(=O)C(O)[N+](=O)[O-] | [O]C(C(=O)OCC=O)[N+](=O)[O-] + [H] | 111.4 |
| fluoro | O=C(OCF)C(O)[N+](=O)[O-] | [O]C(C(=O)OCF)[N+](=O)[O-] + [H] | 111.5 |
| phenyl | O=C(OCc1ccccc1)C(O)[N+](=O)[O-] | [O]C(C(=O)OCc1ccccc1)[N+](=O)[O-] + [H] | 111.1 |
| carboxy | O=C(O)COC(=O)C(O)[N+](=O)[O-] | [O]C(C(=O)OCC(=O)O)[N+](=O)[O-] + [H] | 111.4 |
| vinyl | C=CCOC(=O)C(O)[N+](=O)[O-] | C=CCOC(=O)C([O])[N+](=O)[O-] + [H] | 111.1 |
| ethynyl | C#CCOC(=O)C(O)[N+](=O)[O-] | C#CCOC(=O)C([O])[N+](=O)[O-] + [H] | 111.3 |
| cyano | N#CCOC(=O)C(O)[N+](=O)[O-] | N#CCOC(=O)C([O])[N+](=O)[O-] + [H] | 111.9 |
| nitro | O=C(OC[N+](=O)[O-])C(O)[N+](=O)[O-] | [O]C(C(=O)OC[N+](=O)[O-])[N+](=O)[O-] + [H] | 111.9 |
| methylsulfonyl | CS(=O)(=O)COC(=O)C(O)[N+](=O)[O-] | CS(=O)(=O)COC(=O)C([O])[N+](=O)[O-] + [H] | 113.1 |
| hydroxymethyl | O=C(OCCO)C(O)[N+](=O)[O-] | [O]C(C(=O)OCCO)[N+](=O)[O-] + [H] | 111.1 |
| isopropyl | CC(C)COC(=O)C(O)[N+](=O)[O-] | CC(C)COC(=O)C([O])[N+](=O)[O-] + [H] | 111.4 |
| amino | NCOC(=O)C(O)[N+](=O)[O-] | NCOC(=O)C([O])[N+](=O)[O-] + [H] | 110.7 |
| ethyl | CCCOC(=O)C(O)[N+](=O)[O-] | CCCOC(=O)C([O])[N+](=O)[O-] + [H] | 111.2 |